**Geometry of C[C@H](CO)c1ccc(N)cc1, C9H13NO (calculated, gas phase, Å, at the energy minimum)**

Rotational constants (GHz): 2.198, 0.634, 0.593

24
C[C@H](CO)c1ccc(N)cc1
H -1.7867 3.5623 -2.1488
C 0.7360 -1.1402 2.4059
H 0.8501 -2.0531 2.9909
H 1.7276 -0.7094 2.2639
O 0.2881 -2.8257 -0.9398
C -1.4418 0.1074 -0.2474
C 0.9003 -2.4429 0.2767
H 1.4706 2.4750 -1.0864
C 0.0671 -1.4376 1.0670
H -0.9045 -1.9017 1.2531
H 1.8978 -2.0247 0.0961
C 0.6466 1.8139 -0.8497
C -1.6749 1.2378 -1.0223
C -0.6315 2.1090 -1.3305
H 0.0878 -2.0204 -1.4252
N -0.8422 3.2154 -2.1575
H -2.2667 -0.5557 -0.0196
H 1.8684 0.4861 0.2821
H -2.6709 1.4427 -1.3936
C 0.8660 0.6835 -0.0763
H 1.0226 -3.3587 0.8539
C -0.1740 -0.1918 0.2473
H -0.1804 3.9614 -2.0242
H 0.1446 -0.4327 2.9845